Bond dissociation enthalpies of COC(=O)C(C)(OC)OC (calculated, isolated molecules, 298.15 K, ±2 kJ/mol):

| bond | radicals formed | bond dissociation enthalpy (kJ/mol) |
| --- | --- | --- |
| C-O | CO[C](C)C(=O)OC + C[O] | 323 |
| C-C | CO[C](OC)C(=O)OC + [CH3] | 334 |
| C-O | COC(=O)C(C)([O])OC + [CH3] | 345 |
| C-C | CO[C]=O + CO[C](C)OC | 356 |
| C-O | [CH3] + COC(C)(OC)C([O])=O | 364 |
| C-H | [CH2]OC(C)(OC)C(=O)OC + [H] | 404 |
| C-O | C[O] + COC(C)([C]=O)OC | 410 |
| C-H | [CH2]OC(=O)C(C)(OC)OC + [H] | 416 |
| C-H | [CH2]C(OC)(OC)C(=O)OC + [H] | 431 |